**Computed isomers (gas phase, 298.15 K)**

C5H11NO3Si (±0.2 kcal/mol)

isomer: ΔH relative to the lowest isomer listed (kcal/mol)
- C[Si](C)(C)[C@H]1O[C@@H]1[N+](=O)[O-]: 0.0
- C[Si](C)(C)[C@H]1O[C@H]1[N+](=O)[O-]: 2.0

C18H23F3O2 (±0.3 kcal/mol)

- FC(F)(F)Oc1ccc(C[C@H]2CC[C@H]3CCCCO[C@@H]3C2)cc1: 1.8
- FC(F)(F)Oc1ccc(C[C@H]2CC[C@@H]3CCCCO[C@@H]3C2)cc1: 3.5
- FC(F)(F)Oc1ccc(C[C@H]2CC[C@H]3CCCCO[C@H]3C2)cc1: 0.4
- FC(F)(F)Oc1ccc(C[C@H]2CC[C@@H]3CCCCO[C@H]3C2)cc1: 0.0

C13H22O3S (±0.3 kcal/mol)

- O[C@H]([C@H]1CCCCO1)[C@@]12CCOC[C@H]1SCC2: 9.5
- O[C@H]([C@H]1CCCCO1)[C@@]12CCOC[C@@H]1SCC2: 0.0
- O[C@H]([C@@H]1CCCCO1)[C@]12CCOC[C@H]1SCC2: 2.8
- O[C@H]([C@H]1CCCCO1)[C@]12CCOC[C@H]1SCC2: 4.5

C6H9NSSi (±0.4 kcal/mol)

- [SiH3]C/N=C/c1cccs1: 8.9
- CSc1cccnc1[SiH3]: 0.0
- C=C[C@H](C#N)S/C=C/[SiH3]: 30.2

C15H17N (±0.7 kcal/mol)

- CN(C)c1cccc(Cc2ccccc2)c1: 16.9
- CC(C)c1cncc(Cc2ccccc2)c1: 6.9
- CC(C)(C)c1ccncc1-c1ccccc1: 9.5
- Cc1cccc(-c2ccccc2)c1N(C)C: 18.2
- Cc1ccc(-c2ccc(N(C)C)cc2)cc1: 12.9
- CC(C)(C)c1cnccc1-c1ccccc1: 10.3
- CN(C)c1ccccc1Cc1ccccc1: 18.5
- CC(C)(C)c1cccc(-c2ccccc2)n1: 0.0
- CC(C)c1ccncc1Cc1ccccc1: 6.3
- CC(C)(C)c1cncc(-c2ccccc2)c1: 4.5
- CC(C)c1cnccc1Cc1ccccc1: 7.0
- CC(C)(C)c1ccc(-c2ccncc2)cc1: 4.3

C10H11NOS (±0.2 kcal/mol)

- C#CC/C(=N/Cc1cccs1)OC: 4.5
- C#CC/C(=N\Cc1cccs1)OC: 0.0

C12H23FN3O3P (±0.3 kcal/mol)

- CC(=O)[C@@]1(N)C[C@H]([C@H](N[P@@](C)[C@H](F)CO)C(=O)CN)C1: 3.2
- CC(=O)[C@@]1(N)C[C@H]([C@H](N[P@](C)[C@@H](F)CO)C(=O)CN)C1: 0.0
- CC(=O)[C@@]1(N)C[C@@H]([C@H](N[P@](C)[C@@H](F)CO)C(=O)CN)C1: 4.5
- CC(=O)[C@@]1(N)C[C@@H]([C@H](N[P@](C)[C@H](F)CO)C(=O)CN)C1: 4.2

C8H13ClO (±0.2 kcal/mol)

- CC[C@H]1CCC(=O)[C@H](Cl)C1: 0.0
- CC[C@H]1CCC(=O)[C@@H](Cl)C1: 1.0